## Calculated reaction enthalpies from bond strengths (isolated molecules, 298.15 K, bond dissociation enthalpies in kJ/mol, ±2 kJ/mol)

C=CC(CCO)CC(C=C)SC + ammonia (N) -> C=CN + C=CC(CCCCO)SC: ΔH 20 kJ/mol
  broken: C-C in C=CC(CCO)CC(C=C)SC 413, N-H in ammonia (N) 449
  formed: C-N in C=CN 427, C-H in C=CC(CCCCO)SC 415